Effects of one substituent, computed (isolated molecules, 298.15 K, ±0.02 eV)

Bond dissociation enthalpy

substituent	molecule	product	bond dissociation enthalpy (eV)
benzyl	C#Cc1ccnc(Cc2ccccc2)n1	C#Cc1[c]cnc(Cc2ccccc2)n1 + [H]	5.001
acetyl	C#Cc1ccnc(C(C)=O)n1	C#Cc1[c]cnc(C(C)=O)n1 + [H]	5.002
aminomethyl	C#Cc1ccnc(CN)n1	C#Cc1[c]cnc(CN)n1 + [H]	5.004
vinyl	C#Cc1ccnc(C=C)n1	C#Cc1[c]cnc(C=C)n1 + [H]	5.007
carbamoyl	C#Cc1ccnc(C(N)=O)n1	C#Cc1[c]cnc(C(N)=O)n1 + [H]	5.012
methylsulfonyl	C#Cc1ccnc(S(C)(=O)=O)n1	C#Cc1[c]cnc(S(C)(=O)=O)n1 + [H]	5.020
cyano	C#Cc1ccnc(C#N)n1	C#Cc1[c]cnc(C#N)n1 + [H]	5.024
bromo	C#Cc1ccnc(Br)n1	C#Cc1[c]cnc(Br)n1 + [H]	5.028
nitro	C#Cc1ccnc([N+](=O)[O-])n1	C#Cc1[c]cnc([N+](=O)[O-])n1 + [H]	5.048
methoxy	C#Cc1ccnc(OC)n1	C#Cc1[c]cnc(OC)n1 + [H]	5.056
fluoro	C#Cc1ccnc(F)n1	C#Cc1[c]cnc(F)n1 + [H]	5.066
cyclopropyl	C#Cc1ccnc(C2CC2)n1	C#Cc1[c]cnc(C2CC2)n1 + [H]	5.209

substituent	molecule	product	bond dissociation enthalpy (eV)
2-thienyl	CC(O)c1cccs1	C[CH]c1cccs1 + [OH]	3.462
isopropenyl	C=C(C)C(C)O	C=C(C)[CH]C + [OH]	3.582
4-methoxyphenyl	COc1ccc(C(C)O)cc1	C[CH]c1ccc(OC)cc1 + [OH]	3.625
dihydroxyboryl	CC(O)B(O)O	C[CH]B(O)O + [OH]	3.859
cyclopropyl	CC(O)C1CC1	C[CH]C1CC1 + [OH]	4.100
tert-butyl	CC(O)C(C)(C)C	C[CH]C(C)(C)C + [OH]	4.130
isopropyl	CC(C)C(C)O	C[CH]C(C)C + [OH]	4.131
ethyl	CCC(C)O	C[CH]CC + [OH]	4.142
difluoromethyl	CC(O)C(F)F	C[CH]C(F)F + [OH]	4.195
allyl	C=CCC(C)O	C=CC[CH]C + [OH]	4.215
methoxymethyl	COCC(C)O	C[CH]COC + [OH]	4.249
aminomethyl	CC(O)CN	C[CH]CN + [OH]	4.283

Deprotonation enthalpy

substituent	molecule	product	deprotonation enthalpy (eV)
nitro	O=[N+]([O-])C1CCN(O)C1	O=[N+]([O-])[C-]1CCN(O)C1	15.288
formyl	O=CC1CCN(O)C1	O=C[C-]1CCN(O)C1	15.657
acetyl	CC(=O)C1CCN(O)C1	CC(=O)[C-]1CCN(O)C1	15.791
carboxy	O=C(O)C1CCN(O)C1	O=C(O)[C-]1CCN(O)C1	15.846
methylsulfonyl	CS(=O)(=O)C1CCN(O)C1	CS(=O)(=O)[C-]1CCN(O)C1	15.889
methoxycarbonyl	COC(=O)C1CCN(O)C1	COC(=O)[C-]1CCN(O)C1	15.969
cyano	N#CC1CCN(O)C1	N#C[C-]1CCN(O)C1	16.113
carbamoyl	NC(=O)C1CCN(O)C1	NC(=O)[C-]1CCN(O)C1	16.153